Calculated conformers (isolated molecules, atoms numbered as in the SMILES, hydrogens last, machine-learned potential, ±0.004 eV):

CC(=O)[C@@H]1CCC[C@@H](Sc2ccco2)[C@H]1S(N)(=O)=O

| conformer | shape | energy above the lowest (eV) |
| --- | --- | --- |
| 1 | C1-C2-C4-C5 -94°; C7-C8-S9-C10 -62°; C8-S9-C10-C11 117°; C8-C15-S16-N17 -140°; C15-S16-N17-H35 78°; C2 on C4 equatorial; S9 on C8 axial; S16 on C15 equatorial; hydrogen bond N17-H···O3 2.07 Å | 0.000 |
| 2 | C1-C2-C4-C5 -53°; C7-C8-S9-C10 -170°; C8-S9-C10-C11 29°; C8-C15-S16-N17 -81°; C15-S16-N17-H35 93°; C2 on C4 axial; S9 on C8 equatorial; S16 on C15 axial | 0.018 |
| 3 | C1-C2-C4-C5 -51°; C7-C8-S9-C10 -149°; C8-S9-C10-C11 108°; C8-C15-S16-N17 -86°; C15-S16-N17-H35 -145°; C2 on C4 axial; S9 on C8 equatorial; S16 on C15 axial | 0.033 |
| 4 | C1-C2-C4-C5 -50°; C7-C8-S9-C10 -59°; C8-S9-C10-C11 118°; C8-C15-S16-N17 -73°; C15-S16-N17-H35 110°; C2 on C4 axial; S9 on C8 equatorial; S16 on C15 axial | 0.069 |
| 5 | C1-C2-C4-C5 -50°; C7-C8-S9-C10 -64°; C8-S9-C10-C11 -88°; C8-C15-S16-N17 -71°; C15-S16-N17-H35 109°; C2 on C4 axial; S9 on C8 equatorial; S16 on C15 axial | 0.081 |

CC(=O)[C@@H]1CCC[C@H](Sc2ccco2)[C@@H]1S(N)(=O)=O

| conformer | shape | energy above the lowest (eV) |
| --- | --- | --- |
| 1 | C1-C2-C4-C5 -7°; C7-C8-S9-C10 -44°; C8-S9-C10-C11 82°; C8-C15-S16-N17 90°; C15-S16-N17-H35 63°; C2 on C4 equatorial; S9 on C8 equatorial; S16 on C15 axial | 0.000 |
| 2 | C1-C2-C4-C5 176°; C7-C8-S9-C10 -40°; C8-S9-C10-C11 84°; C8-C15-S16-N17 85°; C15-S16-N17-H35 134°; C2 on C4 equatorial; S9 on C8 equatorial; S16 on C15 axial | 0.084 |
| 3 | C1-C2-C4-C5 -109°; C7-C8-S9-C10 99°; C8-S9-C10-C11 84°; C8-C15-S16-N17 -83°; C15-S16-N17-H35 78°; C2 on C4 axial; S9 on C8 axial; S16 on C15 equatorial | 0.092 |
| 4 | C1-C2-C4-C5 -23°; C7-C8-S9-C10 156°; C8-S9-C10-C11 -111°; C8-C15-S16-N17 -149°; C15-S16-N17-H35 -93°; C2 on C4 equatorial; S9 on C8 equatorial; S16 on C15 axial | 0.186 |
| 5 | C1-C2-C4-C5 -2°; C7-C8-S9-C10 69°; C8-S9-C10-C11 21°; C8-C15-S16-N17 82°; C15-S16-N17-H35 107°; C2 on C4 equatorial; S9 on C8 equatorial; S16 on C15 axial | 0.196 |

CC(=O)[C@@H]1CCC[C@H](Sc2ccco2)[C@H]1S(N)(=O)=O

| conformer | shape | energy above the lowest (eV) |
| --- | --- | --- |
| 1 | C1-C2-C4-C5 -100°; C7-C8-S9-C10 -52°; C8-S9-C10-C11 111°; C8-C15-S16-N17 -91°; C15-S16-N17-H35 -139°; C2 on C4 equatorial; S9 on C8 equatorial; S16 on C15 equatorial | 0.000 |
| 2 | C1-C2-C4-C5 -99°; C7-C8-S9-C10 73°; C8-S9-C10-C11 88°; C8-C15-S16-N17 -87°; C15-S16-N17-H35 97°; C2 on C4 equatorial; S9 on C8 equatorial; S16 on C15 equatorial | 0.053 |
| 3 | C1-C2-C4-C5 -99°; C7-C8-S9-C10 61°; C8-S9-C10-C11 98°; C8-C15-S16-N17 -69°; C15-S16-N17-H35 131° | 0.163 |
| 4 | C1-C2-C4-C5 -24°; C7-C8-S9-C10 57°; C8-S9-C10-C11 89°; C8-C15-S16-N17 -168°; C15-S16-N17-H35 -132°; C2 on C4 axial; S9 on C8 axial; S16 on C15 axial | 0.164 |
| 5 | C1-C2-C4-C5 87°; C7-C8-S9-C10 131°; C8-S9-C10-C11 -80°; C8-C15-S16-N17 -85°; C15-S16-N17-H35 -135°; C2 on C4 equatorial; S9 on C8 equatorial; S16 on C15 equatorial | 0.200 |

CC(C)(C)[C@@H]1CCC[C@@H]2[C@@H]3CCC[C@@H](S(C)(=O)=O)[C@H]3C[C@@H]21

| conformer | shape | energy above the lowest (eV) |
| --- | --- | --- |
| 1 | C1-C2-C5-C6 51°; C13-C14-S15-C16 -45° | 0.000 |
| 2 | C1-C2-C5-C6 173°; C13-C14-S15-C16 -151° | 0.049 |
| 3 | C1-C2-C5-C6 51°; C13-C14-S15-C16 75° | 0.062 |
| 4 | C1-C2-C5-C6 69°; C13-C14-S15-C16 -50° | 0.107 |

CC(C)(C)[C@@H]1CCC[C@@H]2[C@@H]3CCC[C@H](S(C)(=O)=O)[C@H]3C[C@@H]21

| conformer | shape | energy above the lowest (eV) |
| --- | --- | --- |
| 1 | C1-C2-C5-C6 -67°; C13-C14-S15-C16 54°; C2 on C5 equatorial; C10 on C9 equatorial; C20 on C21 axial; C9 on C10 equatorial; S15 on C14 equatorial; C20 on C19 equatorial | 0.000 |
| 2 | C1-C2-C5-C6 -67°; C13-C14-S15-C16 -74°; C2 on C5 equatorial; C10 on C9 equatorial; C20 on C21 axial; C9 on C10 equatorial; S15 on C14 equatorial; C20 on C19 equatorial | 0.008 |
| 3 | C1-C2-C5-C6 51°; C13-C14-S15-C16 167°; C2 on C5 equatorial; C10 on C9 equatorial; C20 on C21 axial; C9 on C10 equatorial; S15 on C14 equatorial; C20 on C19 equatorial | 0.021 |
| 4 | C1-C2-C5-C6 -69°; C13-C14-S15-C16 69° | 0.166 |
| 5 | C1-C2-C5-C6 50°; C13-C14-S15-C16 -58° | 0.196 |

C1CC[C@@]23CCC[C@@H]2NC[C@@H]3C1

| conformer | shape | energy above the lowest (eV) |
| --- | --- | --- |
| 1 | C5 on C4 axial; C8 on C4 equatorial; C10 on C11 equatorial | 0.000 |
| 2 | differs in other angles | 0.234 |
| 3 | differs in other angles | 0.278 |